**Bond lengths and angles (computed, isolated molecules, atoms numbered as in the SMILES, hydrogens last)**

**OCCc1cc(F)nc2c[nH]cc12**

bond	length (Å)
O1-C2	1.415
C2-C3	1.528
C3-C4	1.500
C4:C5	1.367
C5:C6	1.426
C6-F7	1.339
C6:N8	1.283
N8:C9	1.370
C9:C10	1.382
C10:N11	1.367
N11:C12	1.362
C12:C13	1.390
C13:C4	1.425
C13:C9	1.437

angle	value (degrees)
O1-C2-C3	113.0
C2-C3-C4	112.2
C3-C4-C5	122.1
C3-C4-C13	121.9
C5-C4-C13	115.9
C4-C5-C6	119.4
C5-C6-F7	115.2
C5-C6-N8	128.0
F7-C6-N8	116.8
C6-N8-C9	113.9
N8-C9-C10	128.4
N8-C9-C13	123.9
C10-C9-C13	107.7
C9-C10-N11	106.4

**OCCc1cc(F)nnc1C(F)(F)F**

bond	length (Å)
O1-C2	1.420
C2-C3	1.521
C3-C4	1.503
C4:C5	1.377
C5:C6	1.390
C6-F7	1.325
C6:N8	1.308
N8:N9	1.333
N9:C10	1.322
C10-C11	1.513
C11-F12	1.317
C11-F13	1.342
C11-F14	1.345
C10:C4	1.410

angle	value (degrees)
O1-C2-C3	107.4
C2-C3-C4	111.9
C3-C4-C5	120.5
C3-C4-C10	124.6
C5-C4-C10	114.9
C4-C5-C6	116.8
C5-C6-F7	118.5
C5-C6-N8	126.1
F7-C6-N8	115.4
C6-N8-N9	117.6
N8-N9-C10	119.9
N9-C10-C11	114.3
N9-C10-C4	124.7
C11-C10-C4	121.0

**OCCc1cc(Nc2ccccn2)cc2ccccc12**

bond	length (Å)
O1-C2	1.416
C2-C3	1.528
C3-C4	1.504
C4:C5	1.370
C5:C6	1.423
C6-N7	1.396
N7-C8	1.379
C8:C9	1.410
C9:C10	1.376
C10:C11	1.397
C11:C12	1.380
C12:N13	1.342
C6:C14	1.374
C14:C15	1.418
C15:C16	1.418
C16:C17	1.371
C17:C18	1.410
C18:C19	1.373
C19:C20	1.417
C20:C4	1.430
N13:C8	1.329
C20:C15	1.419

angle	value (degrees)
O1-C2-C3	112.0
C2-C3-C4	111.7
C3-C4-C5	119.4
C3-C4-C20	121.5
C5-C4-C20	119.0
C4-C5-C6	122.7
C5-C6-N7	115.1
C5-C6-C14	119.1
N7-C6-C14	125.8
C6-N7-C8	131.0
N7-C8-C9	117.6
N7-C8-N13	119.7
C9-C8-N13	122.7
C8-C9-C10	118.6